# Bonds broken and formed (computed, gas phase, 298.15 K, bond dissociation enthalpies in kJ/mol, machine-learned potential, ±2 kJ/mol)

C=CC(=O)Cc1ccc(N)cc1 + bromine, BrBr → Nc1ccc(CBr)cc1 + C=CC(=O)Br; broken C-C in C=CC(=O)Cc1ccc(N)cc1 294.1, Br-Br in bromine, BrBr 192.5; formed C-Br in Nc1ccc(CBr)cc1 244.0, C-Br in C=CC(=O)Br 287.2; ΔH 486.6 - 531.2 = -44.6 kJ/mol